Conformers (calculated, isolated molecules, atoms numbered as in the SMILES, hydrogens last, from a machine-learned potential, ±0.4 kJ/mol)

CO[C@H]([C@@H]1[C@H]2CSC[C@H]2C[C@H]1NN)N1CCCS1

conformer	shape	ΔE (kJ/mol)
1	C1-O2-C3-C4 -128°; O2-C3-C4-C5 176°; C10-C11-N12-N13 -73°; C11-N12-N13-H34 152°; O2-C3-N14-C15 53°; hydrogen bond N12-H···O2 2.17 Å	0.00
2	C1-O2-C3-C4 -81°; O2-C3-C4-C5 -80°; C10-C11-N12-N13 52°; C11-N12-N13-H34 87°; O2-C3-N14-C15 33°	7.57
3	C1-O2-C3-C4 -68°; O2-C3-C4-C5 -63°; C10-C11-N12-N13 -172°; C11-N12-N13-H34 -159°; O2-C3-N14-C15 -75°	8.95
4	C1-O2-C3-C4 -132°; O2-C3-C4-C5 179°; C10-C11-N12-N13 -170°; C11-N12-N13-H34 19°; O2-C3-N14-C15 -55°	18.73

ONc1c[nH]cn1

conformer	shape	ΔE (kJ/mol)
1	H8-O1-N2-C3 -126°; O1-N2-C3-C4 27°	0.00
2	H8-O1-N2-C3 -107°; O1-N2-C3-C4 -114°	8.05
3	H8-O1-N2-C3 -50°; O1-N2-C3-C4 -30°	9.72

12
ONc1c[nH]cn1 conformer 1, 0.00 kJ/mol
O -2.3578 0.6822 0.5171
N -1.6199 -0.5377 0.5869
C -0.3169 -0.3132 0.1112
C 0.4146 0.8405 0.1096
N 1.6426 0.4603 -0.3996
C 1.5802 -0.8624 -0.6728
N 0.4031 -1.3678 -0.3765
H -2.6786 0.7829 1.4157
H -2.0843 -1.1850 -0.0388
H 0.1801 1.8481 0.3897
H 2.4288 1.0619 -0.5556
H 2.4082 -1.4097 -1.0870

12
ONc1c[nH]cn1 conformer 2, 8.05 kJ/mol
O 0.9738 -1.3272 -2.0180
N 1.4259 -0.3461 -1.0640
C 0.3866 -0.0566 -0.1625
C -0.3047 1.1132 0.0017
N -1.1285 0.8856 1.0811
C -0.9132 -0.3919 1.4873
N 0.0030 -0.9887 0.7656
H 1.4422 -2.1146 -1.7323
H 1.6143 0.4688 -1.6335
H -0.2866 2.0469 -0.5283
H -1.7688 1.5405 1.4887
H -1.4440 -0.8300 2.3140

12
ONc1c[nH]cn1 conformer 3, 9.72 kJ/mol
O 1.6868 -1.8735 0.6121
N 1.7958 -0.5159 0.2233
C 0.5386 0.0458 -0.0259
C -0.5958 -0.5674 -0.4853
N -1.5085 0.4633 -0.6128
C -0.8930 1.6044 -0.2299
N 0.3500 1.3903 0.1407
H 1.0261 -1.8989 1.3185
H 2.2606 -0.0005 0.9611
H -0.8147 -1.5833 -0.7496
H -2.4571 0.3770 -0.9248
H -1.3888 2.5588 -0.2273

O=C(Cc1ccc([N+](=O)[O-])cc1)NO

conformer	shape	ΔE (kJ/mol)
1	O1-C2-C3-C4 172°; C2-C3-C4-C5 89°; C6-C7-N8-O9 179°; O1-C2-N13-O14 -10°; C2-N13-O14-H22 5°; hydrogen bond O14-H···O1 1.95 Å	0.00
2	O1-C2-C3-C4 -70°; C2-C3-C4-C5 60°; C6-C7-N8-O9 -178°; O1-C2-N13-O14 11°; C2-N13-O14-H22 -5°; hydrogen bond O14-H···O1 1.96 Å	1.13
3	O1-C2-C3-C4 65°; C2-C3-C4-C5 -65°; C6-C7-N8-O9 0°; O1-C2-N13-O14 10°; C2-N13-O14-H22 -5°; hydrogen bond O14-H···O1 1.96 Å	1.53
4	O1-C2-C3-C4 -110°; C2-C3-C4-C5 -118°; C6-C7-N8-O9 -179°; O1-C2-N13-O14 -159°; C2-N13-O14-H22 -114°	6.70